Conformers, computed (isolated molecules, atoms numbered as in the SMILES, hydrogens last, machine-learned potential, ±0.1 kcal/mol)

**COc1cscc1C#N**

| conformer | shape | energy above the lowest (kcal/mol) |
| --- | --- | --- |
| 1 | C1-O2-C3-C4 0° | 0.00 |
| 2 | C1-O2-C3-C4 143° | 2.98 |

**NC[C@@H](Nc1nnns1)[C@@H]1CCCNCC1**

| conformer | shape | energy above the lowest (kcal/mol) |
| --- | --- | --- |
| 1 | H17-N1-C2-C3 -170°; N1-C2-C3-N4 50°; C2-C3-N4-C5 -166°; C3-N4-C5-N6 -12°; C2-C3-C10-C11 57°; hydrogen bond N4-H···N1 2.16 Å | 0.00 |
| 2 | H17-N1-C2-C3 162°; N1-C2-C3-N4 -62°; C2-C3-N4-C5 -100°; C3-N4-C5-N6 161°; C2-C3-C10-C11 174° | 1.08 |
| 3 | H17-N1-C2-C3 -52°; N1-C2-C3-N4 66°; C2-C3-N4-C5 -160°; C3-N4-C5-N6 13°; C2-C3-C10-C11 67° | 1.39 |
| 4 | H17-N1-C2-C3 -55°; N1-C2-C3-N4 60°; C2-C3-N4-C5 -133°; C3-N4-C5-N6 -166°; C2-C3-C10-C11 -71° | 2.29 |
| 5 | H17-N1-C2-C3 58°; N1-C2-C3-N4 53°; C2-C3-N4-C5 -107°; C3-N4-C5-N6 8°; C2-C3-C10-C11 174° | 2.37 |

**C#CCOc1cccc(N)c1**

| conformer | shape | energy above the lowest (kcal/mol) |
| --- | --- | --- |
| 1 | C2-C3-O4-C5 75°; C3-O4-C5-C6 -4°; C8-C9-N10-H18 -28° | 0.00 |
| 2 | C2-C3-O4-C5 75°; C3-O4-C5-C6 175°; C8-C9-N10-H18 26° | 0.11 |
| 3 | C2-C3-O4-C5 -179°; C3-O4-C5-C6 -2°; C8-C9-N10-H18 -27° | 0.45 |
| 4 | C2-C3-O4-C5 179°; C3-O4-C5-C6 -178°; C8-C9-N10-H18 -154° | 0.83 |

**C[Si](C)(C)C(F)(F)[C@@]1(O)CCCN(CCO)[C@@H](F)C1**

| conformer | shape | energy above the lowest (kcal/mol) |
| --- | --- | --- |
| 1 | C1-Si2-C5-F6 -75°; Si2-C5-C8-O9 40°; C5-C8-O9-H29 -179°; C12-N13-C14-C15 -74°; N13-C14-C15-O16 -57°; hydrogen bond O9-H···N13 2.25 Å; hydrogen bond O9-H···O16 2.13 Å | 0.00 |
| 2 | C1-Si2-C5-F6 -168°; Si2-C5-C8-O9 -54°; C5-C8-O9-H29 -175°; C12-N13-C14-C15 70°; N13-C14-C15-O16 74°; hydrogen bond O9-H···N13 1.99 Å | 2.91 |
| 3 | C1-Si2-C5-F6 68°; Si2-C5-C8-O9 180°; C5-C8-O9-H29 -45°; C12-N13-C14-C15 -93°; N13-C14-C15-O16 -61°; hydrogen bond O16-H···O9 2.11 Å | 3.45 |
| 4 | C1-Si2-C5-F6 48°; Si2-C5-C8-O9 -62°; C5-C8-O9-H29 -56°; C12-N13-C14-C15 -172°; N13-C14-C15-O16 58° | 7.50 |
| 5 | C1-Si2-C5-F6 58°; Si2-C5-C8-O9 -54°; C5-C8-O9-H29 -61°; C12-N13-C14-C15 -163°; N13-C14-C15-O16 -82° | 8.35 |

**C[Si](C)(C)C(F)(F)[C@@]1(O)CCCN(CCO)[C@H](F)C1**

| conformer | shape | energy above the lowest (kcal/mol) |
| --- | --- | --- |
| 1 | C1-Si2-C5-F6 -170°; Si2-C5-C8-O9 -39°; C5-C8-O9-H29 -171°; C12-N13-C14-C15 79°; N13-C14-C15-O16 55°; hydrogen bond O16-H···N13 2.28 Å | 0.00 |
| 2 | C1-Si2-C5-F6 169°; Si2-C5-C8-O9 39°; C5-C8-O9-H29 -155°; C12-N13-C14-C15 -77°; N13-C14-C15-O16 -73° | 1.14 |
| 3 | C1-Si2-C5-F6 72°; Si2-C5-C8-O9 -39°; C5-C8-O9-H29 -169°; C12-N13-C14-C15 -71°; N13-C14-C15-O16 178° | 3.09 |
| 4 | C1-Si2-C5-F6 74°; Si2-C5-C8-O9 -39°; C5-C8-O9-H29 -171°; C12-N13-C14-C15 142°; N13-C14-C15-O16 176° | 3.54 |
| 5 | C1-Si2-C5-F6 -158°; Si2-C5-C8-O9 -41°; C5-C8-O9-H29 -171°; C12-N13-C14-C15 -176°; N13-C14-C15-O16 57°; hydrogen bond O9-H···N13 2.15 Å | 4.00 |

**CCOc1cccc([C@@H](C)COC)c1**

| conformer | shape | energy above the lowest (kcal/mol) |
| --- | --- | --- |
| 1 | C1-C2-O3-C4 180°; C2-O3-C4-C5 -180°; C7-C8-C9-C10 124°; C8-C9-C11-O12 175°; C9-C11-O12-C13 -180° | 0.00 |
| 2 | C1-C2-O3-C4 179°; C2-O3-C4-C5 1°; C7-C8-C9-C10 -56°; C8-C9-C11-O12 174°; C9-C11-O12-C13 180° | 0.04 |
| 3 | C1-C2-O3-C4 -179°; C2-O3-C4-C5 179°; C7-C8-C9-C10 -58°; C8-C9-C11-O12 174°; C9-C11-O12-C13 180° | 0.11 |
| 4 | C1-C2-O3-C4 -180°; C2-O3-C4-C5 -180°; C7-C8-C9-C10 115°; C8-C9-C11-O12 -74°; C9-C11-O12-C13 178° | 0.31 |
| 5 | C1-C2-O3-C4 -179°; C2-O3-C4-C5 0°; C7-C8-C9-C10 132°; C8-C9-C11-O12 63°; C9-C11-O12-C13 -175° | 0.74 |